# Bond dissociation enthalpy by substituent (calculated, gas phase, 298.15 K, machine-learned potential, ±2 kJ/mol)

substituent: molecule, product, bond dissociation enthalpy (kJ/mol)
methyl: CCC(C)(C)Cc1ccccc1, C[CH]C(C)(C)Cc1ccccc1 + [H], 412
hydroxymethyl: CC(C)(CCO)Cc1ccccc1, CC(C)([CH]CO)Cc1ccccc1 + [H], 413
carboxy: CC(C)(CC(=O)O)Cc1ccccc1, CC(C)([CH]C(=O)O)Cc1ccccc1 + [H], 396
hydroxy: CC(C)(CO)Cc1ccccc1, CC(C)([CH]O)Cc1ccccc1 + [H], 400
vinyl: C=CCC(C)(C)Cc1ccccc1, C=C[CH]C(C)(C)Cc1ccccc1 + [H], 368

nitro: CN(CC1CCC1)C(=O)C[N+](=O)[O-], C[N]C(=O)C[N+](=O)[O-] + [CH2]C1CCC1, 381
2-thienyl: CN(CC1CCC1)C(=O)Cc1cccs1, C[N]C(=O)Cc1cccs1 + [CH2]C1CCC1, 376
methylsulfonyl: CN(CC1CCC1)C(=O)CS(C)(=O)=O, C[N]C(=O)CS(C)(=O)=O + [CH2]C1CCC1, 381
H: CC(=O)N(C)CC1CCC1, C[N]C(C)=O + [CH2]C1CCC1, 371
propynyl: CC#CCC(=O)N(C)CC1CCC1, CC#CCC(=O)[N]C + [CH2]C1CCC1, 375